Calculated geometry and vibrations (isolated molecules, Å, at the energy minimum)

OCC[C@]12CCCO[C@H]1CCC2, C10H18O2

Harmonic vibrations (cm^-1): 68, 77, 175, 191, 239, 246, 272, 309, 343, 386, 427, 434, 481, 508, 571, 614, 630, 677, 704, 798, 832, 856, 872, 892, 922, 927, 938, 967, 1020, 1024, 1041, 1062, 1078, 1090, 1105, 1119, 1135, 1146, 1183, 1219, 1224, 1246, 1257, 1265, 1269, 1304, 1322, 1326, 1342, 1351, 1362, 1378, 1382, 1398, 1403, 1408, 1422, 1459, 1472, 1488, 1492, 1495, 1500, 1514, 1526, 1531, 3004, 3006, 3013, 3026, 3029, 3051, 3056, 3058, 3067, 3068, 3076, 3084, 3084, 3102, 3104, 3114, 3122, 3676
Zero-point energy: 720 kJ/mol
Entropy at 298.15 K (vibrations below 60 cm^-1 counted as 60): 421.7 J/(mol K)
Rotational constants (GHz): 1.285, 0.894, 0.750

30
C10H18O2
H -2.23 1.42 0.71
H 2.37 -2.09 0.80
H -3.45 -0.96 0.27
C 1.57 -0.17 1.39
H 2.10 1.95 -0.37
O 1.01 -1.51 -0.54
H 0.71 -2.15 1.40
H 0.35 1.62 1.57
C 1.56 1.75 -1.31
O 2.13 0.65 -1.99
C -0.28 -0.90 -0.73
C 0.24 0.57 1.28
C -1.45 -1.75 -0.19
H -0.27 2.58 -0.62
C -2.41 -0.77 0.51
H -1.10 -2.53 0.48
H -1.94 -2.26 -1.02
H 1.73 2.61 -1.95
H 1.92 -0.16 -1.50
C -1.95 0.61 0.04
C 1.43 -1.56 0.81
H 1.88 -0.23 2.43
C -0.42 0.51 -0.11
H -0.43 1.51 -2.01
H 2.36 0.35 0.85
H -0.36 -0.81 -1.81
H -2.38 0.83 -0.94
H -0.45 0.13 2.01
C 0.07 1.62 -1.04
H -2.31 -0.85 1.59

OCC[C@]12CCCO[C@@H]1CCC2, C10H18O2

Harmonic vibrations (cm^-1): 36, 153, 159, 180, 233, 246, 279, 314, 358, 370, 415, 439, 486, 516, 550, 609, 667, 686, 716, 780, 843, 852, 875, 884, 901, 912, 962, 971, 1021, 1026, 1042, 1048, 1072, 1104, 1117, 1134, 1140, 1168, 1181, 1216, 1222, 1243, 1258, 1265, 1276, 1297, 1312, 1329, 1334, 1352, 1365, 1378, 1387, 1403, 1407, 1413, 1439, 1463, 1476, 1487, 1492, 1499, 1508, 1510, 1528, 1534, 2941, 3001, 3011, 3015, 3024, 3044, 3054, 3066, 3069, 3070, 3078, 3081, 3093, 3111, 3112, 3124, 3131, 3675
Zero-point energy: 721 kJ/mol
Entropy at 298.15 K (vibrations below 60 cm^-1 counted as 60): 418.1 J/(mol K)
Rotational constants (GHz): 1.156, 0.933, 0.816

30
C10H18O2
H 2.08 1.07 0.77
H 2.42 -1.16 0.24
O -0.46 1.04 -1.45
H -0.59 -0.91 2.17
H -1.10 -1.75 0.72
H 0.86 3.15 0.82
H 0.99 0.97 2.15
C 0.30 2.26 0.54
C 0.12 2.25 -0.97
C 1.39 -1.49 0.41
O -2.74 0.16 -0.18
H 1.39 0.22 -1.39
H -1.99 1.04 1.54
C 1.03 1.00 1.05
H -1.03 -1.58 -1.56
C -2.14 0.06 1.09
H 1.72 -2.75 -1.35
H -0.68 2.35 1.01
C 0.89 -2.34 -0.79
H 1.38 -2.04 1.35
H -0.55 3.06 -1.28
H 1.09 2.39 -1.47
C 0.37 -0.04 -1.08
H -2.86 -0.47 1.72
H 0.29 -3.18 -0.45
H 0.28 -1.45 -2.73
H -2.10 0.58 -0.77
C 0.03 -1.39 -1.67
C -0.85 -0.76 1.11
C 0.45 -0.27 0.43

C#Cc1cc(OC)c([N+](=O)[O-])c(C(F)F)c1, C10H7F2NO3

Harmonic vibrations (cm^-1): 49, 64, 77, 81, 110, 118, 160, 176, 181, 219, 274, 284, 301, 337, 353, 386, 461, 500, 524, 545, 562, 614, 633, 639, 657, 668, 715, 772, 800, 853, 879, 907, 969, 987, 1093, 1117, 1137, 1175, 1182, 1195, 1217, 1268, 1322, 1356, 1388, 1400, 1407, 1454, 1490, 1508, 1510, 1518, 1599, 1645, 1650, 2171, 3034, 3109, 3132, 3175, 3233, 3239, 3460
Zero-point energy: 413 kJ/mol
Entropy at 298.15 K (vibrations below 60 cm^-1 counted as 60): 509.6 J/(mol K)
Rotational constants (GHz): 0.609, 0.505, 0.291

23
C10H7F2NO3
C -1.31 0.97 0.66
H 1.75 -0.13 1.62
O -1.28 -1.71 -2.62
F -3.46 1.46 -0.87
H -2.14 1.56 1.03
O 1.80 -1.33 -0.81
N -0.35 -0.94 -2.40
C -1.38 0.40 -0.60
C -0.18 0.78 1.45
H 3.60 -2.19 -0.63
C -0.11 1.36 2.76
H -0.00 2.29 4.82
C 0.84 -0.56 -0.28
H 2.70 -2.08 0.90
C 2.96 -1.56 -0.02
C -0.30 -0.34 -1.06
F -2.23 1.16 -2.65
C 0.89 0.01 0.99
O 0.52 -0.64 -3.19
H 3.47 -0.63 0.20
H -3.13 -0.33 -1.68
C -2.60 0.60 -1.47
C -0.05 1.85 3.86

O=[N+]([O-])c1ccc(/C=C/[C@H](O)c2ccco2)cc1, C13H11NO4

Harmonic vibrations (cm^-1): 19, 32, 40, 56, 63, 88, 137, 160, 193, 233, 236, 294, 302, 343, 388, 418, 420, 468, 506, 535, 609, 612, 642, 654, 696, 718, 749, 756, 781, 832, 844, 847, 861, 879, 886, 891, 899, 946, 974, 985, 997, 1003, 1030, 1033, 1101, 1120, 1134, 1138, 1170, 1200, 1214, 1230, 1238, 1256, 1304, 1323, 1344, 1347, 1362, 1385, 1406, 1436, 1449, 1535, 1545, 1581, 1639, 1646, 1650, 1714, 2985, 3169, 3186, 3191, 3198, 3234, 3235, 3261, 3272, 3293, 3838
Zero-point energy: 577 kJ/mol
Entropy at 298.15 K (vibrations below 60 cm^-1 counted as 60): 534.9 J/(mol K)
Rotational constants (GHz): 1.327, 0.136, 0.131

29
C13H11NO4
C -0.18 1.47 -3.54
O -0.95 -0.99 -5.98
C 0.53 -0.50 3.15
H -0.75 -1.20 0.78
H 1.96 -1.13 1.65
H 1.86 -1.13 5.97
O -0.18 1.02 -6.21
C 2.46 -1.39 3.84
C 1.68 -1.02 2.68
C -0.59 0.26 -4.08
C -0.68 0.11 2.52
H -1.36 -1.71 -3.74
H 3.43 -1.84 3.85
H 0.15 2.26 -4.19
O -0.74 1.51 2.75
C -0.63 0.81 0.13
C -0.21 1.62 -2.16
C -0.70 -0.15 1.05
O 0.52 -0.51 4.52
H -1.42 -1.42 -1.28
C 1.71 -1.05 4.91
H -0.54 1.83 0.46
N -0.57 0.09 -5.53
C -0.64 0.59 -1.32
H 0.11 2.56 -1.72
H -1.56 -0.36 2.97
H -0.61 1.65 3.69
C -1.03 -0.79 -3.28
C -1.06 -0.61 -1.91

CP(C)c1nc(NCCC[C@H]2CCc3ccccc3S2)n[nH]1, C16H23N4PS

Harmonic vibrations (cm^-1): 15, 24, 28, 44, 62, 64, 85, 109, 130, 137, 168, 195, 202, 211, 236, 242, 251, 274, 287, 323, 333, 335, 365, 385, 416, 436, 441, 444, 470, 508, 536, 539, 557, 591, 619, 684, 694, 702, 715, 726, 730, 756, 760, 773, 792, 807, 838, 859, 874, 883, 894, 920, 939, 958, 978, 982, 989, 992, 1021, 1046, 1050, 1064, 1078, 1094, 1113, 1120, 1139, 1152, 1168, 1176, 1185, 1213, 1218, 1231, 1256, 1256, 1287, 1298, 1313, 1318, 1325, 1328, 1350, 1358, 1379, 1386, 1388, 1403, 1410, 1445, 1460, 1469, 1470, 1472, 1475, 1481, 1484, 1488, 1492, 1495, 1509, 1516, 1537, 1608, 1613, 1641, 3012, 3022, 3027, 3030, 3032, 3035, 3056, 3057, 3064, 3073, 3077, 3082, 3120, 3122, 3126, 3134, 3141, 3165, 3172, 3192, 3207, 3585, 3668
Zero-point energy: 989 kJ/mol
Entropy at 298.15 K (vibrations below 60 cm^-1 counted as 60): 643.6 J/(mol K)
Rotational constants (GHz): 0.318, 0.207, 0.152

45
C16H23N4PS
C -2.39 0.68 -1.39
H -0.82 -0.40 -0.38
H 2.48 3.02 -0.87
H 2.00 0.20 0.94
H -2.52 1.17 -2.36
C 4.03 1.71 -1.56
C -0.54 0.56 2.62
H 1.21 -1.77 -3.13
H -0.89 2.55 3.24
S 0.07 1.69 -1.07
C -0.48 -0.60 -2.49
C 1.68 1.13 -1.49
C -2.48 0.38 1.83
N -2.48 1.62 2.31
H 0.31 -1.90 3.76
H -2.52 -1.65 0.33
H 0.31 -0.82 5.17
N -3.61 -0.17 1.26
C 3.31 -0.45 -2.29
C -0.95 0.20 -1.29
H 2.83 -0.94 2.01
C 2.72 2.05 -1.27
C 1.97 -0.14 -2.01
H 3.53 -1.43 -2.70
N -1.32 -0.31 2.00
H -4.25 -1.83 0.18
C -3.43 -0.43 -1.22
H -4.42 0.01 -1.40
C 4.33 0.45 -2.07
H 0.87 -1.86 -1.42
P 1.17 0.33 3.21
C 0.87 -1.13 4.29
H 5.35 0.18 -2.29
H -4.33 0.51 1.13
H -1.18 -1.42 -2.67
H -2.56 1.45 -0.63
C 0.91 -1.18 -2.27
H 1.19 -1.32 1.41
C -3.44 -1.10 0.15
H -0.49 0.05 -3.38
N -1.22 1.70 2.82
H 4.82 2.43 -1.38
H 1.83 -1.53 4.61
H -3.30 -1.20 -1.99
C 1.86 -0.52 1.74

C(=C/[C@]12CCCCN[C@@H]1CCCC2)/[C@@H]1CCCCCCO1, C19H33NO

Harmonic vibrations (cm^-1): 15, 36, 40, 70, 90, 109, 135, 139, 142, 177, 214, 227, 251, 277, 289, 301, 321, 324, 335, 347, 374, 390, 400, 414, 437, 458, 477, 508, 510, 521, 532, 541, 622, 650, 723, 729, 743, 760, 786, 806, 808, 825, 840, 868, 872, 884, 890, 918, 932, 946, 967, 985, 989, 994, 1000, 1005, 1008, 1022, 1041, 1058, 1077, 1086, 1097, 1110, 1114, 1116, 1126, 1140, 1152, 1158, 1159, 1178, 1188, 1193, 1199, 1232, 1238, 1244, 1256, 1262, 1279, 1287, 1295, 1296, 1300, 1309, 1318, 1325, 1327, 1342, 1355, 1362, 1371, 1375, 1382, 1386, 1388, 1389, 1390, 1395, 1400, 1402, 1404, 1405, 1416, 1424, 1447, 1473, 1478, 1482, 1484, 1488, 1489, 1490, 1492, 1494, 1498, 1500, 1506, 1508, 1511, 1513, 1699, 2898, 2948, 3002, 3004, 3006, 3011, 3013, 3019, 3022, 3024, 3026, 3029, 3029, 3030, 3042, 3044, 3054, 3058, 3059, 3064, 3067, 3073, 3074, 3075, 3076, 3076, 3078, 3082, 3088, 3094, 3137, 3161, 3535
Zero-point energy: 1312 kJ/mol
Entropy at 298.15 K (vibrations below 60 cm^-1 counted as 60): 599.6 J/(mol K)
Rotational constants (GHz): 0.514, 0.201, 0.162

54
C19H33NO
H 1.28 -0.67 -4.57
C -0.85 -1.39 -3.58
H 0.09 -0.16 4.06
H 1.68 2.79 2.37
H -2.63 0.20 0.81
H -0.64 -1.76 -4.59
C 0.26 -0.77 -1.37
H -0.18 0.69 5.56
H -3.35 0.02 3.08
H -2.66 1.80 1.53
C 2.73 -0.27 -3.20
H -1.82 -0.79 2.91
H -1.42 -3.34 -2.87
H -2.77 -2.36 -3.44
C -2.15 0.84 1.55
O -0.19 2.20 1.81
H 3.95 1.10 -2.10
C 2.60 0.24 -0.67
N 1.33 -0.38 -3.60
H -0.91 -1.45 0.32
H -0.26 -2.73 -0.68
C 1.58 -0.90 -0.58
C -0.26 0.79 4.48
C -0.66 1.42 -0.37
C 0.98 1.97 2.57
H 0.25 2.88 4.36
H 2.25 1.08 -0.07
C -1.83 -2.32 -2.88
H 1.47 1.04 2.26
C -1.76 0.98 4.13
H -1.00 2.43 -0.59
H 3.28 0.07 -4.07
H 1.63 1.81 4.59
C 2.92 0.74 -2.08
C -2.06 -1.86 -1.45
C 0.68 1.92 4.06
H -0.11 0.21 1.31
H -1.29 -0.40 -3.69
H 2.05 -1.84 -0.91
H -0.29 1.11 -2.38
C -2.29 0.20 2.92
C -0.74 -1.75 -0.72
H 2.28 1.59 -2.32
C 0.47 -1.26 -2.83
H -2.33 0.65 5.00
H 3.52 -0.12 -0.20
C -0.71 1.09 1.09
C -0.27 0.65 -1.39
H -1.97 2.04 4.01
H 0.91 -2.27 -2.73
H -2.72 -2.55 -0.93
H 3.15 -1.25 -2.91
H -2.56 -0.89 -1.46
H 1.35 -1.06 0.48